## Heats of reaction (computed, isolated molecules, 298.15 K, ±0.03 eV)

reaction	reaction enthalpy (eV)
CC1CCCC1C#N + chlorine, ClCl ⇌ N#CC1CCCC1CCl + hydrogen chloride, Cl	-1.229
CC1CCCC1C(N)=O + methane, C ⇌ CC1CCCC1C + formamide, NC=O	0.384
CC1CCCC1CO + chlorine, ClCl ⇌ CC1C(Cl)CCC1CO + hydrogen chloride, Cl	-1.435